# Bonds broken and formed (computed, isolated molecules, 298.15 K, bond dissociation enthalpies in kJ/mol, from a machine-learned potential, ±2 kJ/mol)

CC(C)(C)C(N)C(=O)OCO + [H][H] → O + COC(=O)C(N)C(C)(C)C: ΔH -56 kJ/mol
  broken: O-C in CC(C)(C)C(N)C(=O)OCO 421, H-H in [H][H] 435
  formed: O-H in O 496, C-H in COC(=O)C(N)C(C)(C)C 416